Computed conformers (isolated molecules, atoms numbered as in the SMILES, hydrogens last, from a machine-learned potential, ±0.1 kcal/mol):

**O=C(O)c1cnnc(CNc2ccnc([C@H](O)c3nncs3)c2)n1**

conformer: shape, energy above the lowest (kcal/mol)
1: O1-C2-O3-H25 -180°; O1-C2-C4-C5 1°; N7-C8-C9-N10 131°; C8-C9-N10-C11 -61°; C9-N10-C11-C12 -15°; hydrogen bond O3-H···N24 2.06 Å; hydrogen bond O17-H···N14 1.91 Å, 0.00
2: O1-C2-O3-H25 0°; O1-C2-C4-C5 -1°; N7-C8-C9-N10 7°; C8-C9-N10-C11 -174°; C9-N10-C11-C12 172°; hydrogen bond O17-H···N14 1.89 Å, 0.07
3: O1-C2-O3-H25 0°; O1-C2-C4-C5 1°; N7-C8-C9-N10 173°; C8-C9-N10-C11 167°; C9-N10-C11-C12 14°; hydrogen bond O17-H···N14 1.90 Å, 0.88
4: O1-C2-O3-H25 0°; O1-C2-C4-C5 180°; N7-C8-C9-N10 -171°; C8-C9-N10-C11 -172°; C9-N10-C11-C12 172°; hydrogen bond O17-H···N14 1.89 Å, 1.29
5: O1-C2-O3-H25 0°; O1-C2-C4-C5 -4°; N7-C8-C9-N10 -58°; C8-C9-N10-C11 -64°; C9-N10-C11-C12 -17°; hydrogen bond O17-H···N14 1.90 Å, 1.54

**O=C(O)c1cnsc1CCO**

1: O1-C2-O3-H12 2°; O1-C2-C4-C5 -172°; S7-C8-C9-C10 92°; C8-C9-C10-O11 55°; C9-C10-O11-H18 41°; hydrogen bond O11-H···O1 2.02 Å, 0.00
2: O1-C2-O3-H12 0°; O1-C2-C4-C5 176°; S7-C8-C9-C10 -96°; C8-C9-C10-O11 66°; C9-C10-O11-H18 -71°, 0.97
3: O1-C2-O3-H12 0°; O1-C2-C4-C5 176°; S7-C8-C9-C10 -97°; C8-C9-C10-O11 66°; C9-C10-O11-H18 -172°, 1.29
4: O1-C2-O3-H12 0°; O1-C2-C4-C5 176°; S7-C8-C9-C10 -99°; C8-C9-C10-O11 -178°; C9-C10-O11-H18 73°, 1.34

**O=C(O)c1cnsc1[N+](=O)[O-]**

1: O1-C2-O3-H12 180°; O1-C2-C4-C5 0°; S7-C8-N9-O10 -179°; hydrogen bond O3-H···O10 1.70 Å, 0.00
2: O1-C2-O3-H12 0°; O1-C2-C4-C5 144°; S7-C8-N9-O10 -28°, 1.36

**O=C(O)c1coc(/C(=N/O)NCN2CCCCCC2)n1**

1: O1-C2-O3-H21 1°; O1-C2-C4-C5 3°; O6-C7-C8-N9 -28°; C8-N9-O10-H23 -179°; C7-C8-N11-C12 -32°, 0.00
2: O1-C2-O3-H21 0°; O1-C2-C4-C5 -174°; O6-C7-C8-N9 -30°; C8-N9-O10-H23 -180°; C7-C8-N11-C12 -29°, 1.54
3: O1-C2-O3-H21 0°; O1-C2-C4-C5 0°; O6-C7-C8-N9 -5°; C8-N9-O10-H23 -1°; C7-C8-N11-C12 136°; hydrogen bond O10-H···N13 1.73 Å; hydrogen bond N11-H···N20 2.24 Å, 2.33
4: O1-C2-O3-H21 0°; O1-C2-C4-C5 -1°; O6-C7-C8-N9 -8°; C8-N9-O10-H23 180°; C7-C8-N11-C12 135°; hydrogen bond N11-H···N20 2.26 Å, 3.42
5: O1-C2-O3-H21 0°; O1-C2-C4-C5 1°; O6-C7-C8-N9 -22°; C8-N9-O10-H23 180°; C7-C8-N11-C12 -36°, 4.23

**O=C(O)c1coc(/C(=N\O)NCN2CCCCCC2)n1**

1: O1-C2-O3-H21 179°; O1-C2-C4-C5 -2°; O6-C7-C8-N9 -42°; C8-N9-O10-H23 -177°; C7-C8-N11-C12 -42°; hydrogen bond O3-H···N20 2.13 Å, 0.00
2: O1-C2-O3-H21 0°; O1-C2-C4-C5 1°; O6-C7-C8-N9 17°; C8-N9-O10-H23 178°; C7-C8-N11-C12 -155°, 1.62
3: O1-C2-O3-H21 0°; O1-C2-C4-C5 0°; O6-C7-C8-N9 -15°; C8-N9-O10-H23 -179°; C7-C8-N11-C12 168°, 1.84
4: O1-C2-O3-H21 0°; O1-C2-C4-C5 179°; O6-C7-C8-N9 177°; C8-N9-O10-H23 0°; C7-C8-N11-C12 171°; hydrogen bond O10-H···N20 1.82 Å, 2.50
5: O1-C2-O3-H21 0°; O1-C2-C4-C5 0°; O6-C7-C8-N9 -17°; C8-N9-O10-H23 -176°; C7-C8-N11-C12 156°, 3.16

**O=C(O)c1coc(/C=N/c2ccncc2[C@H](Cl)C2CCCCC2)c1**

1: O1-C2-O3-H25 0°; O1-C2-C4-C5 -180°; O6-C7-C8-N9 178°; C8-N9-C10-C11 -47°; C14-C15-C16-Cl17 30°; C16 on C18 equatorial, 0.00
2: O1-C2-O3-H25 0°; O1-C2-C4-C5 -179°; O6-C7-C8-N9 -180°; C8-N9-C10-C11 57°; C14-C15-C16-Cl17 -111°; C16 on C18 axial, 0.96
3: O1-C2-O3-H25 0°; O1-C2-C4-C5 1°; O6-C7-C8-N9 2°; C8-N9-C10-C11 67°; C14-C15-C16-Cl17 -109°; C16 on C18 axial, 1.39
4: O1-C2-O3-H25 0°; O1-C2-C4-C5 179°; O6-C7-C8-N9 2°; C8-N9-C10-C11 58°; C14-C15-C16-Cl17 -134°; C16 on C18 equatorial, 2.84
5: O1-C2-O3-H25 0°; O1-C2-C4-C5 -178°; O6-C7-C8-N9 -176°; C8-N9-C10-C11 47°; C14-C15-C16-Cl17 29°, 5.33